## Conformers (calculated, gas phase, atoms numbered as in the SMILES, hydrogens last, machine-learned potential, ±0.4 kJ/mol)

### COC(=O)[C@H]1CC[C@@H]2CCCC[C@](F)(Sc3nnn[nH]3)[C@H]21

conformer	shape	energy above the lowest (kJ/mol)
1	C1-O2-C3-O4 6°; O2-C3-C5-C6 -22°; C12-C13-S15-C16 -119°; C13-S15-C16-N17 94°; hydrogen bond N20-H···O4 1.83 Å	0.0
2	C1-O2-C3-O4 -6°; O2-C3-C5-C6 134°; C12-C13-S15-C16 85°; C13-S15-C16-N17 -110°; hydrogen bond N20-H···O4 2.03 Å	0.9
3	C1-O2-C3-O4 6°; O2-C3-C5-C6 -26°; C12-C13-S15-C16 86°; C13-S15-C16-N17 -95°; hydrogen bond N20-H···O4 1.97 Å	3.1
4	C1-O2-C3-O4 -3°; O2-C3-C5-C6 131°; C12-C13-S15-C16 58°; C13-S15-C16-N17 -130°	4.0
5	C1-O2-C3-O4 -2°; O2-C3-C5-C6 125°; C12-C13-S15-C16 164°; C13-S15-C16-N17 115°	8.3

### COC(=O)[C@]12C[C@H](CO)C[C@@H]1C[C@H](S(N)(=O)=O)CN2

conformer	shape	energy above the lowest (kJ/mol)
1	C1-O2-C3-O4 -4°; O2-C3-C5-C6 -77°; C6-C7-C8-O9 -50°; C7-C8-O9-H28 -60°; C12-C13-S14-N15 -63°; C3 on C5 axial; C6 on C5 equatorial; C10 on C11 equatorial; S14 on C13 equatorial; hydrogen bond O9-H···O4 2.20 Å	0.0
2	C1-O2-C3-O4 -3°; O2-C3-C5-C6 -80°; C6-C7-C8-O9 -49°; C7-C8-O9-H28 -58°; C12-C13-S14-N15 61°; C3 on C5 axial; C6 on C5 equatorial; C10 on C11 equatorial; S14 on C13 equatorial; hydrogen bond O9-H···O4 2.17 Å	1.4
3	C1-O2-C3-O4 -3°; O2-C3-C5-C6 -78°; C6-C7-C8-O9 -50°; C7-C8-O9-H28 -58°; C12-C13-S14-N15 173°; C3 on C5 axial; C6 on C5 equatorial; C10 on C11 equatorial; S14 on C13 equatorial; hydrogen bond O9-H···O4 2.18 Å	1.8
4	C1-O2-C3-O4 0°; O2-C3-C5-C6 -81°; C6-C7-C8-O9 64°; C7-C8-O9-H28 -180°; C12-C13-S14-N15 -62°; C3 on C5 axial; C6 on C5 equatorial; C10 on C11 equatorial; S14 on C13 equatorial	7.5
5	C1-O2-C3-O4 0°; O2-C3-C5-C6 -83°; C6-C7-C8-O9 64°; C7-C8-O9-H28 -177°; C12-C13-S14-N15 61°; C3 on C5 axial; C6 on C5 equatorial; C10 on C11 equatorial; S14 on C13 equatorial	8.3

### COC(=O)[C@]12C[C@@H](CO)C[C@H]1C[C@H](S(N)(=O)=O)CN2

conformer	shape	energy above the lowest (kJ/mol)
1	C1-O2-C3-O4 1°; O2-C3-C5-C6 77°; C6-C7-C8-O9 67°; C7-C8-O9-H28 -22°; C12-C13-S14-N15 -61°; C3 on C5 axial; C6 on C5 equatorial; C10 on C11 axial; S14 on C13 equatorial; hydrogen bond O9-H···N19 1.91 Å	0.0
2	C1-O2-C3-O4 0°; O2-C3-C5-C6 -90°; C6-C7-C8-O9 68°; C7-C8-O9-H28 -22°; C12-C13-S14-N15 64°; C3 on C5 axial; C6 on C5 equatorial; C10 on C11 axial; S14 on C13 equatorial; hydrogen bond O9-H···N19 1.91 Å	1.3
3	C1-O2-C3-O4 0°; O2-C3-C5-C6 -85°; C6-C7-C8-O9 -61°; C7-C8-O9-H28 -66°; C12-C13-S14-N15 -61°; C3 on C5 axial; C6 on C5 equatorial; C10 on C11 axial; S14 on C13 equatorial	13.0
4	C1-O2-C3-O4 2°; O2-C3-C5-C6 79°; C6-C7-C8-O9 -179°; C7-C8-O9-H28 -175°; C12-C13-S14-N15 -61°; C3 on C5 axial; C6 on C5 equatorial; C10 on C11 axial; S14 on C13 equatorial	13.1
5	C1-O2-C3-O4 0°; O2-C3-C5-C6 -85°; C6-C7-C8-O9 177°; C7-C8-O9-H28 63°; C12-C13-S14-N15 -61°; C3 on C5 axial; C6 on C5 equatorial; C10 on C11 axial; S14 on C13 equatorial	15.5

### Cc1c(N)cc(C(C)C)cc1NC(=O)COC(=O)c1cnn[nH]1

conformer	shape	energy above the lowest (kJ/mol)
1	C2-C3-N4-H27 31°; C5-C6-C7-C8 -45°; C10-C11-N12-C13 120°; C11-N12-C13-O14 178°; N12-C13-C15-O16 -27°	0.0
2	C2-C3-N4-H27 -167°; C5-C6-C7-C8 116°; C10-C11-N12-C13 -8°; C11-N12-C13-O14 -2°; N12-C13-C15-O16 -74°; hydrogen bond N12-H···O18 2.09 Å	3.9
3	C2-C3-N4-H27 161°; C5-C6-C7-C8 -118°; C10-C11-N12-C13 -96°; C11-N12-C13-O14 -176°; N12-C13-C15-O16 -174°	5.2
4	C2-C3-N4-H27 39°; C5-C6-C7-C8 -62°; C10-C11-N12-C13 1°; C11-N12-C13-O14 2°; N12-C13-C15-O16 75°; hydrogen bond N12-H···O18 2.11 Å	6.5
5	C2-C3-N4-H27 167°; C5-C6-C7-C8 -116°; C10-C11-N12-C13 -1°; C11-N12-C13-O14 1°; N12-C13-C15-O16 -159°	9.1

### CC(=O)[C@H]1CCC[C@H](C(C)(C)C)C1

conformer	shape	energy above the lowest (kJ/mol)
1	C1-C2-C4-C5 -175°; C7-C8-C9-C10 173°; C2 on C4 axial; C9 on C8 equatorial	0.0
2	C1-C2-C4-C5 47°; C7-C8-C9-C10 177°; C2 on C4 axial; C9 on C8 equatorial	1.0
3	C1-C2-C4-C5 55°; C7-C8-C9-C10 49°	17.6
4	C1-C2-C4-C5 89°; C7-C8-C9-C10 68°	19.2
5	C1-C2-C4-C5 167°; C7-C8-C9-C10 -46°; C2 on C4 equatorial; C9 on C8 axial	19.5

### COC(=O)/C=C/C=C/C=C\CCl

conformer	shape	energy above the lowest (kJ/mol)
1	C1-O2-C3-O4 0°; O2-C3-C5-C6 179°; C5-C6-C7-C8 -179°; C7-C8-C9-C10 -179°; C9-C10-C11-Cl12 -117°	0.0
2	C1-O2-C3-O4 0°; O2-C3-C5-C6 0°; C5-C6-C7-C8 179°; C7-C8-C9-C10 178°; C9-C10-C11-Cl12 115°	2.7
3	C1-O2-C3-O4 0°; O2-C3-C5-C6 178°; C5-C6-C7-C8 179°; C7-C8-C9-C10 -39°; C9-C10-C11-Cl12 101°	8.7
4	C1-O2-C3-O4 0°; O2-C3-C5-C6 1°; C5-C6-C7-C8 -179°; C7-C8-C9-C10 39°; C9-C10-C11-Cl12 -101°	11.7
5	C1-O2-C3-O4 0°; O2-C3-C5-C6 179°; C5-C6-C7-C8 -23°; C7-C8-C9-C10 -179°; C9-C10-C11-Cl12 -112°	13.4